Isomers, computed (isolated molecules, 298.15 K)

C10H16O3 (±2 kJ/mol)

isomer	ΔH relative to the lowest isomer listed (kJ/mol)
C=C[C@H](OC(=O)CCO)C1CCC1	159
CC(=O)CCC(=O)C[C@H](O)C1CC1	125
C=C(C)CC(=O)C[C@H](O)CC(C)=O	87
COC(=O)[C@H]1CC[C@@H](C(C)C)C1=O	12
CC[C@H]1C[C@H](C(=O)OC)CCC1=O	0

C6H8F3N (±0.8 kJ/mol)

isomer	ΔH relative to the lowest isomer listed (kJ/mol)
C=CCN/C=C\C(F)(F)F	5
C=CCN/C=C/C(F)(F)F	0

C6H11NO4 (±2 kJ/mol)

isomer	ΔH relative to the lowest isomer listed (kJ/mol)
CN(C)[C@H](CC(=O)O)C(=O)O	28
CC(=O)OC[C@H](CN)C(=O)O	0